# Conformers, computed (isolated molecules, atoms numbered as in the SMILES, hydrogens last, ±0.4 kJ/mol)

## C=Cc1ccc(P(C)C)c(Nc2cc(OCC)ccc2N)c1

conformer  shape                                                                                                 relative energy (kJ/mol)
1          C1-C2-C3-C4 2°; C5-C6-P7-C8 -104°; C6-C10-N11-C12 -122°; C10-N11-C12-C13 5°; C13-C14-O15-C16 1°       0.0
2          C1-C2-C3-C4 4°; C5-C6-P7-C8 -101°; C6-C10-N11-C12 176°; C10-N11-C12-C13 -107°; C13-C14-O15-C16 -1°    1.6
3          C1-C2-C3-C4 -4°; C5-C6-P7-C8 -1°; C6-C10-N11-C12 -176°; C10-N11-C12-C13 109°; C13-C14-O15-C16 -177°   2.1
4          C1-C2-C3-C4 -1°; C5-C6-P7-C8 2°; C6-C10-N11-C12 124°; C10-N11-C12-C13 -9°; C13-C14-O15-C16 3°         3.6
5          C1-C2-C3-C4 167°; C5-C6-P7-C8 -106°; C6-C10-N11-C12 -125°; C10-N11-C12-C13 6°; C13-C14-O15-C16 -175°  4.8

## Fc1ccc(CC[C@@H](Br)c2cccs2)cc1

conformer  shape                                                                       relative energy (kJ/mol)
1          C4-C5-C6-C7 112°; C5-C6-C7-C8 -59°; C6-C7-C8-Br9 176°; C7-C8-C10-C11 131°   0.0
2          C4-C5-C6-C7 73°; C5-C6-C7-C8 57°; C6-C7-C8-Br9 63°; C7-C8-C10-C11 134°      0.4
3          C4-C5-C6-C7 77°; C5-C6-C7-C8 58°; C6-C7-C8-Br9 63°; C7-C8-C10-C11 -34°      2.7
4          C4-C5-C6-C7 -73°; C5-C6-C7-C8 -59°; C6-C7-C8-Br9 174°; C7-C8-C10-C11 -37°   2.7
5          C4-C5-C6-C7 -87°; C5-C6-C7-C8 -179°; C6-C7-C8-Br9 174°; C7-C8-C10-C11 129°  4.0

## C=CC[C@@H](C)CSC

conformer  shape                                                                    relative energy (kJ/mol)
1          C1-C2-C3-C4 120°; C2-C3-C4-C5 170°; C3-C4-C6-S7 168°; C4-C6-S7-C8 -74°   0.0
2          C1-C2-C3-C4 -120°; C2-C3-C4-C5 64°; C3-C4-C6-S7 175°; C4-C6-S7-C8 -68°   0.9
3          C1-C2-C3-C4 115°; C2-C3-C4-C5 175°; C3-C4-C6-S7 -63°; C4-C6-S7-C8 178°   1.5
4          C1-C2-C3-C4 121°; C2-C3-C4-C5 172°; C3-C4-C6-S7 173°; C4-C6-S7-C8 -176°  1.7
5          C1-C2-C3-C4 -113°; C2-C3-C4-C5 -63°; C3-C4-C6-S7 63°; C4-C6-S7-C8 -179°  2.2